Reaction thermochemistry, calculated (gas phase, 298.15 K, from a machine-learned potential, ±2 kJ/mol)

reaction: type, heat of reaction (kJ/mol)
- NC(=O)CCCBr + C -> CCBr + CCC(N)=O: exchange of groups with methane, 17.3
- NC(=O)CCCBr -> C=CCC(N)=O + Br: loss of hydrogen bromide, 80.8
- NC(=O)CCCBr + ClCl -> NC(=O)CC(Cl)CBr + Cl: chlorination of a saturated carbon, -120.7
- NC(=O)CCCBr + Cl -> NC(=O)CCCCl + Br: exchange of bromine for chlorine, 9.2
- O=C(CBr)CC(O)S -> O=C(C=CS)CBr + O: loss of water, 28.0
- O=C(CBr)CC(O)S + CO -> COC(O)(CBr)CC(O)S: addition of methanol to the carbonyl group, -35.4
- O=C(CBr)CC(O)S + Cl -> O=C(CCl)CC(O)S + Br: exchange of bromine for chlorine, 11.0
- O=C(CBr)CC(O)S + ClCl -> O=C(CBr)CC(O)(S)Cl + Cl: chlorination of a saturated carbon, -128.6